Reaction energies (calculated, isolated molecules, 298.15 K, ±4 kJ/mol)

| reaction | type | reaction enthalpy (kJ/mol) | Gibbs energy of reaction (kJ/mol) |
| --- | --- | --- | --- |
| CS(=O)(=O)COC=Cc1ccc(N)cc1 + chlorine, ClCl ⇌ CS(=O)(=O)C(Cl)OC=Cc1ccc(N)cc1 + hydrogen chloride, Cl | chlorination of a saturated carbon | -109.4 | -107.1 |
| CS(=O)(=O)COC=Cc1ccc(N)cc1 + nitric acid, O[N+](=O)[O-] ⇌ CS(=O)(=O)COC=Cc1ccc(N)c([N+](=O)[O-])c1 + water, O | nitration of the aromatic ring with nitric acid | -134.4 | -126.5 |
| CS(=O)(=O)COC=Cc1ccc(N)cc1 + hydrogen bromide, Br ⇌ CS(=O)(=O)COCC(Br)c1ccc(N)cc1 | addition of hydrogen bromide to the C=C bond | -50.1 | -5.1 |
| CS(=O)(=O)COC=Cc1ccc(N)cc1 + water, O ⇌ CS(=O)(=O)COCC(O)c1ccc(N)cc1 | addition of water to the C=C bond | -34.3 | 15.6 |